**Conformers of N=C(C[C@@H]1CO1)c1cccs1, computed (isolated molecules, atoms numbered as in the SMILES, hydrogens last, ±0.4 kJ/mol)**

conformer	shape	relative energy (kJ/mol)
1	N1-C2-C3-C4 -14°; C2-C3-C4-C5 144°; N1-C2-C7-C8 179°	0.00
2	N1-C2-C3-C4 99°; C2-C3-C4-C5 160°; N1-C2-C7-C8 -173°	1.23
3	N1-C2-C3-C4 102°; C2-C3-C4-C5 -94°; N1-C2-C7-C8 177°	2.23
4	N1-C2-C3-C4 -98°; C2-C3-C4-C5 147°; N1-C2-C7-C8 -177°	2.59
5	N1-C2-C3-C4 -90°; C2-C3-C4-C5 31°; N1-C2-C7-C8 164°	5.29